Tautomers, calculated (isolated molecules, 298.15 K, ±0.5 kcal/mol)

{"tautomer_a": "N#CCC(=S)OCC1CO1", "tautomer_b": "N#CC=C(S)OCC1CO1", "delta_h_a_to_b_kcal_per_mol": 7.2, "delta_g_a_to_b_kcal_per_mol": 7.6, "b_at_equilibrium": "<1"}
{"tautomer_a": "N#CCC(=S)OCCl", "tautomer_b": "N#CC=C(S)OCCl", "delta_h_a_to_b_kcal_per_mol": 6.2, "delta_g_a_to_b_kcal_per_mol": 6.2, "b_at_equilibrium": "<1"}
{"tautomer_a": "N#CCCC(=S)OCB(O)O", "tautomer_b": "N#CCC=C(S)OCB(O)O", "delta_h_a_to_b_kcal_per_mol": 16.6, "delta_g_a_to_b_kcal_per_mol": 15.4, "b_at_equilibrium": "<1"}
{"tautomer_a": "N#CCCC(=S)OCCc1ccccc1", "tautomer_b": "N#CCC=C(S)OCCc1ccccc1", "delta_h_a_to_b_kcal_per_mol": 13.5, "delta_g_a_to_b_kcal_per_mol": 12.8, "b_at_equilibrium": "<1"}
{"tautomer_a": "N#CCCC(=S)OCF", "tautomer_b": "N#CCC=C(S)OCF", "delta_h_a_to_b_kcal_per_mol": 10.8, "delta_g_a_to_b_kcal_per_mol": 10.6, "b_at_equilibrium": "<1"}
{"tautomer_a": "N#CCOC(=S)C[N+](=O)[O-]", "tautomer_b": "N#CCOC(S)=C[N+](=O)[O-]", "delta_h_a_to_b_kcal_per_mol": 10.3, "delta_g_a_to_b_kcal_per_mol": 10.7, "b_at_equilibrium": "<1"}
{"tautomer_a": "N#CCOC(=S)C[N+](=O)[O-]", "tautomer_b": "N#CCOC(S)=C=[N+]([O-])O", "delta_h_a_to_b_kcal_per_mol": 46.5, "delta_g_a_to_b_kcal_per_mol": 45.2, "b_at_equilibrium": "<1"}
{"tautomer_a": "N#CCOC(=S)C[N+](=O)[O-]", "tautomer_b": "N#CCOC(=S)C=[N+]([O-])O", "delta_h_a_to_b_kcal_per_mol": 8.3, "delta_g_a_to_b_kcal_per_mol": 8.6, "b_at_equilibrium": "<1"}
{"tautomer_a": "N#Cc1ccc(COC(=S)CB(O)O)cc1", "tautomer_b": "N#Cc1ccc(COC(S)=CB(O)O)cc1", "delta_h_a_to_b_kcal_per_mol": 12.0, "delta_g_a_to_b_kcal_per_mol": 12.2, "b_at_equilibrium": "<1"}
{"tautomer_a": "N#Cc1ccc(COC(=S)CBr)cc1", "tautomer_b": "N#Cc1ccc(COC(S)=CBr)cc1", "delta_h_a_to_b_kcal_per_mol": 14.6, "delta_g_a_to_b_kcal_per_mol": 14.4, "b_at_equilibrium": "<1"}